Computed reaction enthalpies from bond strengths (gas phase, 298.15 K, bond dissociation enthalpies in kJ/mol, ±2 kJ/mol)

NC1CC(CO)OC1=O + ClCl → Cl + NC1CC(Cl)(CO)OC1=O: ΔH -137 kJ/mol
  broken: H-C in NC1CC(CO)OC1=O 407, Cl-Cl in ClCl 242
  formed: H-Cl in Cl 431, C-Cl in NC1CC(Cl)(CO)OC1=O 355

CC#CC1OC1C(C)C + S → CC(C)C1OC1S + C#CC: ΔH 27 kJ/mol
  broken: C-C in CC#CC1OC1C(C)C 538, S-H in S 380
  formed: C-S in CC(C)C1OC1S 333, C-H in C#CC 558

Cc1ncc(Cl)cn1 + N → CN + Clc1cncnc1: ΔH 71 kJ/mol
  broken: C-C in Cc1ncc(Cl)cn1 434, N-H in N 449
  formed: C-N in CN 352, C-H in Clc1cncnc1 460

O=C(Cc1ccc(F)cc1)C(O)C1CC1 + CCl → CC(=O)C(O)C1CC1 + Fc1ccc(CCl)cc1: ΔH -6 kJ/mol
  broken: C-C in O=C(Cc1ccc(F)cc1)C(O)C1CC1 312, C-Cl in CCl 350
  formed: C-C in CC(=O)C(O)C1CC1 368, C-Cl in Fc1ccc(CCl)cc1 300

C#CCOCC=O + Cl → O=CCCl + C#CCO: ΔH -1 kJ/mol
  broken: C-O in C#CCOCC=O 325, Cl-H in Cl 431
  formed: C-Cl in O=CCCl 312, O-H in C#CCO 445

CN=C(Cc1ccc(F)cc1)C(C)(C)C + Br → CBr + CN=C(Cc1ccc(F)cc1)C(C)C: ΔH 27 kJ/mol
  broken: C-C in CN=C(Cc1ccc(F)cc1)C(C)(C)C 315, Br-H in Br 365
  formed: C-Br in CBr 294, C-H in CN=C(Cc1ccc(F)cc1)C(C)C 359